A distorted molecule, computed positions (Å), displacements from the relaxed shape (Å), forces (kcal/mol/Å, ±0.2) and work on the way back, half of force times distance (kcal/mol). Atoms in the order of the SMILES, hydrogens last

**CC(C)(C)/C=C/C=C\C=C/S(C)(=O)=O**

atom  x (Å)   y (Å)   z (Å)   dx (Å)  dy (Å)  dz (Å)  Fx (kcal/mol/Å)  Fy (kcal/mol/Å)  Fz (kcal/mol/Å)  work (kcal/mol)
C1    2.730   -0.804  -3.156  -0.048  -0.006  -0.033  89.2             -11.7            69.8             3.3
C2    2.178   -1.279  -1.728  -0.071  0.012   0.043   91.7             -20.7            -63.5            4.7
C3    1.172   -2.287  -1.966  0.000   0.057   0.034   -34.0            -67.3            -53.1            2.8
C4    3.438   -1.848  -0.947  0.031   0.061   0.034   -97.9            -109.1           -54.0            5.8
C5    1.717   -0.168  -1.027  -0.023  -0.064  -0.025  -39.1            105.0            78.4             3.9
C6    0.485   0.023   -0.450  -0.018  -0.052  0.061   55.6             29.6             -15.3            1.7
C7    0.161   1.240   0.271   0.022   -0.023  0.040   -77.5            -43.6            -7.9             0.5
C8    -1.106  1.545   0.753   -0.044  -0.002  -0.032  66.0             -2.4             -11.9            1.3
C9    -2.253  0.734   0.675   -0.038  0.057   -0.023  63.1             -62.5            -59.2            2.3
C10   -3.354  0.813   1.333   0.038   -0.007  0.000   -102.6           -30.3            33.3             1.8
S11   -3.748  2.042   2.448   0.040   -0.066  -0.014  42.9             63.8             4.0              1.3
C12   -2.945  1.680   3.943   0.000   0.050   0.001   29.7             -56.9            -8.9             1.4
O13   -5.117  2.081   2.681   0.080   0.064   -0.026  -77.1            -23.2            12.5             4.0
O14   -3.195  3.280   2.004   0.015   -0.065  -0.019  20.8             12.5             -12.4            0.1
H15   3.598   -0.082  -2.965  0.042   -0.036  0.019   -32.8            -10.3            -6.6             0.6
H16   1.989   -0.384  -3.700  0.011   -0.028  0.016   -51.5            33.8             -40.2            1.1
H17   3.250   -1.578  -3.731  0.044   0.051   -0.046  -13.1            -8.6             6.5              0.7
H18   1.613   -3.167  -2.537  0.024   0.016   0.019   -9.0             21.3             20.1             -0.3
H19   0.283   -2.023  -2.600  -0.055  -0.083  -0.025  21.0             9.8              12.0             1.1
H20   0.762   -2.650  -1.061  -0.024  0.079   -0.006  -9.0             -14.6            24.7             0.5
H21   3.137   -2.311  -0.030  0.071   -0.040  -0.020  -6.3             3.5              18.6             0.5
H22   3.822   -2.726  -1.535  -0.010  0.023   -0.004  -1.0             22.5             6.2              -0.3
H23   4.124   -1.165  -0.822  -0.075  0.013   -0.009  83.3             82.5             15.8             2.7
H24   2.417   0.682   -0.761  -0.056  0.001   0.068   -8.7             -26.3            -15.2            0.3
H25   -0.243  -0.683  -0.639  0.002   0.009   0.024   -35.7            -30.9            -2.5             0.2
H26   0.905   1.946   0.351   -0.026  -0.049  -0.006  36.1             33.5             9.4              1.3
H27   -1.178  2.438   1.293   0.005   -0.043  -0.021  -5.8             29.7             12.9             0.8
H28   -2.142  -0.181  0.037   -0.011  0.010   -0.019  -5.7             22.2             9.4              -0.1
H29   -4.222  0.100   1.222   -0.024  -0.013  0.013   29.2             16.5             0.4              0.5
H30   -3.305  0.691   4.247   0.024   0.021   -0.027  0.6              3.2              4.6              0.0
H31   -1.856  1.585   3.780   0.022   0.002   0.040   -12.1            5.4              -0.1             0.1
H32   -3.155  2.385   4.697   0.010   -0.020  0.024   -10.2            23.7             12.5             0.1

Sum of the work: 44.8 kcal/mol. Energy above the relaxed shape: 43.2 kcal/mol